**Proton affinities, computed (gas phase, 298.15 K, ±2 kJ/mol)**

**COC1CCCC(c2ccccc2)N1**

| ion formed | atom | proton affinity (kJ/mol) |
| --- | --- | --- |
| COC1CCCC(c2ccccc2)[NH2+]1 | N | 958 |

**O=C(O)C1CN(C2CC2)CCO1**

| ion formed | atom | proton affinity (kJ/mol) |
| --- | --- | --- |
| O=C(O)C1C[NH+](C2CC2)CCO1 | N | 951 |
| O=C(O)C1CN(C2CC2)CC[OH+]1 | O | 822 |

**CC(=O)c1cccc(CS(C)(=O)=O)c1**

| ion formed | atom | proton affinity (kJ/mol) |
| --- | --- | --- |
| CC(=[OH+])c1cccc(CS(C)(=O)=O)c1 | O | 861 |
| CC(=O)c1cccc(CS(C)(=O)=[OH+])c1 | O | 824 |